Bonds broken and formed (computed, gas phase, 298.15 K, bond dissociation enthalpies in kJ/mol, ±2 kJ/mol):

CP(C)c1nnn[nH]1 + hydrogen sulfide, S → Sc1nnn[nH]1 + CPC
Broken: C-P in CP(C)c1nnn[nH]1 405, S-H in hydrogen sulfide, S 380
Formed: C-S in Sc1nnn[nH]1 398, P-H in CPC 335
ΔH = 785 - 733 = 52 kJ/mol

CP(C)c1nnns1 + chloromethane, CCl → CP(C)C + Clc1nnns1
Broken: P-C in CP(C)c1nnns1 381, C-Cl in chloromethane, CCl 350
Formed: P-C in CP(C)C 311, C-Cl in Clc1nnns1 394
ΔH = 731 - 705 = 26 kJ/mol

CP(C)c1nnon1 + hydrogen bromide, Br → Brc1nnon1 + CPC
Broken: C-P in CP(C)c1nnon1 410, Br-H in hydrogen bromide, Br 365
Formed: C-Br in Brc1nnon1 359, P-H in CPC 335
ΔH = 775 - 694 = 81 kJ/mol

CP(C)n1cnc(F)n1 + chloromethane, CCl → methane, C + CP(CCl)n1cnc(F)n1
Broken: H-C in CP(C)n1cnc(F)n1 420, C-Cl in chloromethane, CCl 350
Formed: H-C in methane, C 438, C-Cl in CP(CCl)n1cnc(F)n1 333
ΔH = 770 - 771 = -1 kJ/mol